**Vibrations, computed (isolated molecules, harmonic)**

N#C[C@H]1SCC[C@H]2c3ccccc3N[C@@H]12, C12H12N2S

Vibrational wavenumbers, cm⁻¹: 71, 78, 101, 124, 161, 237, 260, 279, 289, 341, 404, 415, 449, 475, 483, 556, 581, 615, 633, 687, 695, 702, 752, 764, 799, 816, 846, 868, 878, 916, 945, 963, 988, 1007, 1034, 1040, 1043, 1097, 1115, 1146, 1170, 1177, 1197, 1209, 1233, 1245, 1276, 1282, 1304, 1319, 1341, 1347, 1359, 1392, 1394, 1443, 1469, 1480, 1505, 1522, 1643, 1663, 2292, 2955, 3035, 3039, 3043, 3064, 3096, 3111, 3177, 3186, 3197, 3209, 3573
Zero-point energy: 571.8 kJ/mol
Entropy at 298.15 K (vibrations below 60 cm^-1 counted as 60): 454.8 J/(mol K)
Rotational constants (GHz): 1.073, 0.396, 0.318

C=C(S)/C=C\C(C)=O, C6H8OS

Vibrational wavenumbers, cm⁻¹: 34, 45, 117, 192, 214, 255, 351, 382, 394, 458, 528, 598, 638, 688, 735, 788, 839, 918, 961, 976, 990, 1002, 1050, 1212, 1220, 1328, 1393, 1399, 1468, 1476, 1485, 1610, 1656, 1738, 2663, 3044, 3114, 3134, 3152, 3160, 3168, 3251
Zero-point energy: 321.9 kJ/mol
Entropy at 298.15 K (vibrations below 60 cm^-1 counted as 60): 396.3 J/(mol K)
Rotational constants (GHz): 3.138, 1.079, 0.863